## Vibrations, calculated (gas phase, harmonic)

### CC(=O)Oc1cc(F)oc1C, C7H7FO3

Vibrational wavenumbers, cm⁻¹: 40, 64, 87, 95, 137, 206, 246, 253, 314, 351, 399, 535, 568, 595, 618, 644, 653, 736, 769, 809, 916, 972, 1026, 1040, 1064, 1071, 1149, 1175, 1245, 1259, 1360, 1409, 1418, 1455, 1481, 1482, 1487, 1496, 1674, 1710, 1830, 3050, 3068, 3120, 3144, 3146, 3185, 3295
Zero-point energy: 346.0 kJ/mol
Entropy at 298.15 K (vibrations below 60 cm^-1 counted as 60): 433.1 J/(mol K)
Rotational constants (GHz): 2.416, 0.678, 0.578

### CC(=O)Oc1cc(N)c(O)o1, C6H7NO4

Vibrational wavenumbers, cm⁻¹: 39, 62, 88, 145, 187, 214, 246, 256, 290, 303, 343, 359, 538, 571, 588, 627, 654, 665, 739, 787, 802, 823, 938, 1005, 1048, 1070, 1074, 1174, 1204, 1257, 1270, 1328, 1359, 1412, 1471, 1481, 1487, 1633, 1657, 1758, 1826, 3068, 3144, 3186, 3309, 3537, 3631, 3796
Zero-point energy: 349.6 kJ/mol
Entropy at 298.15 K (vibrations below 60 cm^-1 counted as 60): 434.3 J/(mol K)
Rotational constants (GHz): 2.774, 0.622, 0.511

### CC(=O)Oc1cc(S)oc1Cl, C6H5ClO3S

Vibrational wavenumbers, cm⁻¹: 28, 58, 85, 92, 158, 166, 171, 251, 253, 328, 362, 431, 484, 558, 595, 623, 626, 656, 790, 832, 920, 949, 968, 1027, 1071, 1102, 1115, 1210, 1236, 1254, 1411, 1414, 1480, 1486, 1538, 1668, 1831, 2676, 3069, 3145, 3187, 3295
Zero-point energy: 266.8 kJ/mol
Entropy at 298.15 K (vibrations below 60 cm^-1 counted as 60): 451.1 J/(mol K)
Rotational constants (GHz): 1.104, 0.558, 0.381